Electron affinities of radicals, calculated (isolated molecules, 298.15 K, ±1.9 kJ/mol)

radical,anion,electron affinity (kJ/mol)
C=Cc1ccc([NH])[nH]1,C=Cc1ccc([NH-])[nH]1,126
C=CC1=CC=C(N)[N]1,C=Cc1ccc(N)[n-]1,158
CCC1=CC=C(C)[N]1,CCc1ccc(C)[n-]1,183